# Electron affinities of radicals (calculated, gas phase, 298.15 K, from a machine-learned potential, ±0.5 kcal/mol)

| radical | anion | electron affinity (kcal/mol) |
| --- | --- | --- |
| CC(C[O])CCC1CC1 | CC(C[O-])CCC1CC1 | 46.3 |
| COCC([NH])CCl | COCC([NH-])CCl | 34.6 |
| [NH]Cc1conc1Br | [NH-]Cc1conc1Br | 31.2 |
| [CH2]C(=O)C(O)CCO | [CH2-]C(=O)C(O)CCO | 53.4 |
| CC(=O)[C](O)CCO | CC(=O)[C-](O)CCO | 37.5 |
| CC(=O)C([O])CCO | CC(=O)C([O-])CCO | 64.2 |
| CC(=O)C(O)CC[O] | CC(=O)C(O)CC[O-] | 58.2 |
| CC(C)(C)[N]C(=O)O | CC(C)(C)[N-]C(=O)O | 65.0 |
| CC(C)(C)NC([O])=O | CC(C)(C)NC(=O)[O-] | 76.7 |
| CCN([O])c1nnsn1 | CCN([O-])c1nnsn1 | 39.3 |
| O=C1[N]C(=O)C(S)N1 | O=C1[N-]C(=O)C(S)N1 | 98.6 |
| O=C1N[C](S)C(=O)N1 | O=c1[nH]c(=O)[c-](S)[nH]1 | 46.1 |
| O=C1NC(=O)C([S])N1 | O=C1NC(=O)C([S-])N1 | 71.1 |
| O=C1[N]C(S)C(=O)N1 | O=C1[N-]C(S)C(=O)N1 | 82.0 |